Bond lengths and angles of O=[N+]([O-])c1ccc([C@H]2C=C2CF)cc1, calculated (gas phase, atoms numbered as in the SMILES, hydrogens last)

| bond | length (Å) |
| --- | --- |
| O1=N2 | 1.223 |
| N2-O3 | 1.223 |
| N2-C4 | 1.466 |
| C4:C5 | 1.386 |
| C5:C6 | 1.387 |
| C6:C7 | 1.396 |
| C7-C8 | 1.490 |
| C8-C9 | 1.507 |
| C9=C10 | 1.291 |
| C10-C11 | 1.469 |
| C11-F12 | 1.380 |
| C7:C13 | 1.397 |
| C13:C14 | 1.387 |
| C14:C4 | 1.387 |
| C10-C8 | 1.507 |

| angle | value (degrees) |
| --- | --- |
| O1-N2-O3 | 124.7 |
| O1-N2-C4 | 117.7 |
| O3-N2-C4 | 117.6 |
| N2-C4-C5 | 118.9 |
| N2-C4-C14 | 119.0 |
| C5-C4-C14 | 122.1 |
| C4-C5-C6 | 118.4 |
| C5-C6-C7 | 121.1 |
| C6-C7-C8 | 119.5 |
| C6-C7-C13 | 118.9 |
| C8-C7-C13 | 121.7 |
| C7-C8-C9 | 121.2 |
| C7-C8-C10 | 120.8 |
| C9-C8-C10 | 50.7 |